Heats of reaction (computed, gas phase, 298.15 K, ±0.5 kcal/mol)

reaction: type; ΔH (kcal/mol); Gibbs energy of reaction (kcal/mol)
- CS(=O)(=O)C1CS1 + ClCl = CS(=O)(=O)C1SC1Cl + Cl: chlorination of a saturated carbon; -25.4; -24.9
- CS(=O)C1CS1 + ClCl = CS(=O)C1(Cl)CS1 + Cl: chlorination of a saturated carbon; -27.3; -26.4
- CSC1CS1 + OO = CS(=O)C1CS1 + O: oxidation of the sulfur atom with hydrogen peroxide; -51.5; -50.0